## Conformers (computed, isolated molecules, atoms numbered as in the SMILES, hydrogens last, ±0.1 kcal/mol)

### C[S@](=O)N[C@@H](C(=O)O)c1ccc(Cl)cc1

| conformer | shape | energy above the lowest (kcal/mol) |
| --- | --- | --- |
| 1 | C1-S2-N4-C5 75°; S2-N4-C5-C6 134°; N4-C5-C6-O7 1°; C5-C6-O8-H21 -180°; N4-C5-C9-C10 -38°; hydrogen bond N4-H···O7 2.13 Å | 0.00 |
| 2 | C1-S2-N4-C5 176°; S2-N4-C5-C6 -87°; N4-C5-C6-O7 -144°; C5-C6-O8-H21 6°; N4-C5-C9-C10 -103°; hydrogen bond O8-H···O3 1.71 Å | 2.38 |
| 3 | C1-S2-N4-C5 73°; S2-N4-C5-C6 95°; N4-C5-C6-O7 116°; C5-C6-O8-H21 1°; N4-C5-C9-C10 -64°; hydrogen bond O8-H···O3 1.76 Å | 2.80 |
| 4 | C1-S2-N4-C5 73°; S2-N4-C5-C6 96°; N4-C5-C6-O7 116°; C5-C6-O8-H21 1°; N4-C5-C9-C10 -59°; hydrogen bond O8-H···O3 1.75 Å | 2.80 |
| 5 | C1-S2-N4-C5 -176°; S2-N4-C5-C6 72°; N4-C5-C6-O7 25°; C5-C6-O8-H21 -176°; N4-C5-C9-C10 -53° | 3.30 |

### CC(C)c1nc(C(=O)O)cs1

| conformer | shape | energy above the lowest (kcal/mol) |
| --- | --- | --- |
| 1 | C1-C2-C4-N5 -61°; N5-C6-C7-O8 -180°; C6-C7-O9-H19 0°; hydrogen bond O9-H···N5 2.07 Å | 0.00 |
| 2 | C1-C2-C4-N5 -119°; N5-C6-C7-O8 180°; C6-C7-O9-H19 0°; hydrogen bond O9-H···N5 2.07 Å | 0.16 |
| 3 | C1-C2-C4-N5 -61°; N5-C6-C7-O8 -180°; C6-C7-O9-H19 180° | 1.72 |
| 4 | C1-C2-C4-N5 -118°; N5-C6-C7-O8 180°; C6-C7-O9-H19 -180° | 1.99 |
| 5 | C1-C2-C4-N5 -61°; N5-C6-C7-O8 0°; C6-C7-O9-H19 180° | 2.18 |

### C=CCC[C@H](C)OC(C)=O

| conformer | shape | energy above the lowest (kcal/mol) |
| --- | --- | --- |
| 1 | C1-C2-C3-C4 -117°; C2-C3-C4-C5 64°; C3-C4-C5-C6 -179°; C4-C5-O7-C8 -156°; C5-O7-C8-C9 180° | 0.00 |
| 2 | C1-C2-C3-C4 -118°; C2-C3-C4-C5 180°; C3-C4-C5-C6 -177°; C4-C5-O7-C8 -156°; C5-O7-C8-C9 -180° | 0.28 |
| 3 | C1-C2-C3-C4 118°; C2-C3-C4-C5 177°; C3-C4-C5-C6 -177°; C4-C5-O7-C8 -155°; C5-O7-C8-C9 -179° | 0.31 |
| 4 | C1-C2-C3-C4 0°; C2-C3-C4-C5 178°; C3-C4-C5-C6 -177°; C4-C5-O7-C8 -155°; C5-O7-C8-C9 -180° | 0.49 |
| 5 | C1-C2-C3-C4 124°; C2-C3-C4-C5 -58°; C3-C4-C5-C6 -64°; C4-C5-O7-C8 -82°; C5-O7-C8-C9 180° | 0.55 |

### CCNC(=O)OCOC(C)=O

| conformer | shape | energy above the lowest (kcal/mol) |
| --- | --- | --- |
| 1 | C1-C2-N3-C4 -158°; C2-N3-C4-O5 6°; N3-C4-O6-C7 176°; C4-O6-C7-O8 -83°; O6-C7-O8-C9 -81° | 0.00 |
| 2 | C1-C2-N3-C4 -79°; C2-N3-C4-O5 -7°; N3-C4-O6-C7 176°; C4-O6-C7-O8 -83°; O6-C7-O8-C9 179° | 0.47 |
| 3 | C1-C2-N3-C4 -156°; C2-N3-C4-O5 6°; N3-C4-O6-C7 176°; C4-O6-C7-O8 -82°; O6-C7-O8-C9 180° | 0.97 |
| 4 | C1-C2-N3-C4 80°; C2-N3-C4-O5 9°; N3-C4-O6-C7 178°; C4-O6-C7-O8 180°; O6-C7-O8-C9 82° | 1.05 |
| 5 | C1-C2-N3-C4 81°; C2-N3-C4-O5 5°; N3-C4-O6-C7 -176°; C4-O6-C7-O8 -178°; O6-C7-O8-C9 -82° | 1.20 |

### CS(=O)(=O)COC(=O)c1cccc(C=O)c1

| conformer | shape | energy above the lowest (kcal/mol) |
| --- | --- | --- |
| 1 | C1-S2-C5-O6 72°; S2-C5-O6-C7 -96°; C5-O6-C7-O8 0°; O6-C7-C9-C10 -3°; C12-C13-C14-O15 0° | 0.00 |
| 2 | C1-S2-C5-O6 72°; S2-C5-O6-C7 -96°; C5-O6-C7-O8 1°; O6-C7-C9-C10 177°; C12-C13-C14-O15 -1° | 0.00 |
| 3 | C1-S2-C5-O6 98°; S2-C5-O6-C7 -82°; C5-O6-C7-O8 -3°; O6-C7-C9-C10 172°; C12-C13-C14-O15 -1° | 0.30 |
| 4 | C1-S2-C5-O6 -63°; S2-C5-O6-C7 -99°; C5-O6-C7-O8 -8°; O6-C7-C9-C10 -179°; C12-C13-C14-O15 180° | 0.57 |

### c1onnc1CO[C@H]1CCC[C@H]2CCCC[C@@H]2CC1

| conformer | shape | energy above the lowest (kcal/mol) |
| --- | --- | --- |
| 1 | N4-C5-C6-O7 176°; C5-C6-O7-C8 170°; C6-O7-C8-C9 66°; C11 on C12 equatorial; C18 on C17 equatorial | 0.00 |
| 2 | N4-C5-C6-O7 -104°; C5-C6-O7-C8 60°; C6-O7-C8-C9 63°; C11 on C12 equatorial; C18 on C17 equatorial | 0.57 |
| 3 | N4-C5-C6-O7 130°; C5-C6-O7-C8 -69°; C6-O7-C8-C9 160°; C11 on C12 equatorial; C18 on C17 equatorial | 1.24 |
| 4 | N4-C5-C6-O7 -71°; C5-C6-O7-C8 -66°; C6-O7-C8-C9 164°; C11 on C12 equatorial; C18 on C17 equatorial | 1.60 |
| 5 | N4-C5-C6-O7 179°; C5-C6-O7-C8 172°; C6-O7-C8-C9 72°; C11 on C12 equatorial; C18 on C17 equatorial | 2.03 |